Computed reaction enthalpies from bond strengths (isolated molecules, 298.15 K, bond dissociation enthalpies in kcal/mol, ±0.5 kcal/mol)

N#CC(N)(F)Cc1ccncc1 + Cl -> ClCc1ccncc1 + N#CC(N)F; broken C-C in N#CC(N)(F)Cc1ccncc1 73.3, Cl-H in Cl 103.0; formed C-Cl in ClCc1ccncc1 71.5, C-H in N#CC(N)F 91.4; ΔH 176.3 - 162.9 = 13.4 kcal/mol

O=C(O)c1ccc2cc(C3CC3)oc2c1 + CCl -> C + O=C(O)c1ccc2c(Cl)c(C3CC3)oc2c1; broken H-C in O=C(O)c1ccc2cc(C3CC3)oc2c1 119.6, C-Cl in CCl 83.6; formed H-C in C 104.7, C-Cl in O=C(O)c1ccc2c(Cl)c(C3CC3)oc2c1 100.5; ΔH 203.2 - 205.2 = -2.0 kcal/mol

CC(=O)OCOC=O + S -> CC(=O)OCS + O=CO; broken C-O in CC(=O)OCOC=O 92.0, S-H in S 90.9; formed C-S in CC(=O)OCS 74.6, O-H in O=CO 112.0; ΔH 182.9 - 186.6 = -3.7 kcal/mol

C#CC=CCCO + ClCl -> C#CCl + OCCC=CCl; broken C-C in C#CC=CCCO 138.5, Cl-Cl in ClCl 57.8; formed C-Cl in C#CCl 109.6, C-Cl in OCCC=CCl 95.1; ΔH 196.3 - 204.7 = -8.4 kcal/mol